Deprotonation enthalpies of CCCC(C(=O)O)S(C)=O, calculated (gas phase, 298.15 K, ±0.02 eV):

| ion formed | atom | deprotonation enthalpy (eV) |
| --- | --- | --- |
| CCCC(C(=O)[O-])S(C)=O | O | 14.400 |
| CCC[C-](C(=O)O)S(C)=O | C | 15.022 |
| [CH2-]S(=O)C(CCC)C(=O)O | C | 15.423 |